**Bonds broken and formed, calculated (gas phase, 298.15 K, bond dissociation enthalpies in kJ/mol, from a machine-learned potential, ±2 kJ/mol)**

CC(C)CNC(=O)C(N)Cl + chloromethane, CCl -> ethane, CC + CC(Cl)CNC(=O)C(N)Cl; broken C-C in CC(C)CNC(=O)C(N)Cl 373.2, C-Cl in chloromethane, CCl 349.7; formed C-C in ethane, CC 376.5, C-Cl in CC(Cl)CNC(=O)C(N)Cl 361.2; ΔH 722.9 - 737.7 = -14.8 kJ/mol

COC(=O)C=C[N+](=O)[O-] + hydrogen bromide, Br -> O=C(C=C[N+](=O)[O-])OCBr + hydrogen, [H][H]; broken C-H in COC(=O)C=C[N+](=O)[O-] 416.6, Br-H in hydrogen bromide, Br 364.7; formed C-Br in O=C(C=C[N+](=O)[O-])OCBr 280.2, H-H in hydrogen, [H][H] 435.4; ΔH 781.3 - 715.6 = 65.7 kJ/mol